Calculated bond dissociation enthalpy by substituent (isolated molecules, 298.15 K, ±0.02 eV)

substituent  molecule                         product                                   bond dissociation enthalpy (eV)
tert-butyl   CN(CC(C)(C)C)C(=O)C[N+](=O)[O-]  CN(CC(C)(C)C)C(=O)[CH][N+](=O)[O-] + [H]  4.188
cyclobutyl   CN(CC1CCC1)C(=O)C[N+](=O)[O-]    CN(CC1CCC1)C(=O)[CH][N+](=O)[O-] + [H]    4.194
cyclopropyl  CN(CC1CC1)C(=O)C[N+](=O)[O-]     CN(CC1CC1)C(=O)[CH][N+](=O)[O-] + [H]     4.200
propargyl    C#CCCN(C)C(=O)C[N+](=O)[O-]      C#CCCN(C)C(=O)[CH][N+](=O)[O-] + [H]      4.216
methoxy      COCN(C)C(=O)C[N+](=O)[O-]        COCN(C)C(=O)[CH][N+](=O)[O-] + [H]        4.223
fluoro       CN(CF)C(=O)C[N+](=O)[O-]         CN(CF)C(=O)[CH][N+](=O)[O-] + [H]         4.251
aminomethyl  CN(CCN)C(=O)C[N+](=O)[O-]        CN(CCN)C(=O)[CH][N+](=O)[O-] + [H]        4.252
bromo        CN(CBr)C(=O)C[N+](=O)[O-]        CN(CBr)C(=O)[CH][N+](=O)[O-] + [H]        4.296